## Bonds broken and formed (calculated, isolated molecules, 298.15 K, bond dissociation enthalpies in kJ/mol, machine-learned potential, ±2 kJ/mol)

Cc1ncccc1C(C)C + Cl (hydrogen chloride) → CC(C)c1cccnc1Cl + C (methane); broken C-C in Cc1ncccc1C(C)C 408, Cl-H in Cl (hydrogen chloride) 431; formed C-Cl in CC(C)c1cccnc1Cl 382, C-H in C (methane) 438; ΔH 839 - 820 = 19 kJ/mol